## Calculated bond strengths of CSCOC(=O)c1cccc(C=O)c1 (isolated molecules, 298.15 K, machine-learned potential, ±0.03 eV)

bond: radicals formed; bond dissociation enthalpy (eV)
- C-H: CSCOC(=O)c1[c]c(C=O)ccc1 + [H]; 4.987
- C-H: CSCOC(=O)c1cc[c]c(C=O)c1 + [H]; 4.940
- C-H: CSCOC(=O)c1[c]ccc(C=O)c1 + [H]; 4.931
- C-H: CSCOC(=O)c1c[c]cc(C=O)c1 + [H]; 4.904
- C-C: CSCO[C]=O + O=Cc1c[c]ccc1; 4.655
- C-C: CSCOC(=O)c1c[c]ccc1 + [CH]=O; 4.286
- C-O: CSC[O] + O=[C]c1cccc(C=O)c1; 4.255
- C-H: [CH2]SCOC(=O)c1cccc(C=O)c1 + [H]; 4.150
- C-H: CS[CH]OC(=O)c1cccc(C=O)c1 + [H]; 4.093
- C-H: CSCOC(=O)c1cccc([C]=O)c1 + [H]; 3.949
- C-O: [CH2]SC + [O]C(=O)c1cccc(C=O)c1; 3.546
- C-S: [CH3] + O=Cc1cccc(C(=O)OC[S])c1; 3.198
- C-S: C[S] + [CH2]OC(=O)c1cccc(C=O)c1; 3.122